**Computed dissociation curves (gas phase, molecules kept rigid in the shapes that they have in contact, zero with the same shapes far apart, ±0.4 kJ/mol)**

NC[SiH2]CC=O and CC(N)=O, N···H

distance (Å): interaction energy (kJ/mol)
- 1.62: -18.5
- 1.82: -35.5
- 2.02: -39.4
- 2.22: -37.2
- 2.42: -32.7
- 2.72: -25.2
- 3.02: -18.7
- 3.52: -11.0
- 4.02: -6.5
- 5.02: -2.4
- 6.02: -0.9
- 8.02: -0.2

CC(=N)CN and CC(C)=O, N···C

- 2.80: -15.0
- 3.00: -24.7
- 3.20: -26.9
- 3.40: -25.6
- 3.60: -22.8
- 3.90: -17.9
- 4.20: -13.6
- 4.70: -8.4
- 5.20: -5.2
- 6.20: -2.1
- 7.20: -1.1
- 9.20: -0.3